Enthalpies of isomers, computed (isolated molecules, 298.15 K):

C14H20BrN3O6 (±1.4 kJ/mol):

| isomer | ΔH relative to the lowest isomer listed (kJ/mol) |
| --- | --- |
| CCOCCO[C@@]1([N+](=O)[O-])CCCON[C@H]1/C(Br)=C/c1cnco1 | 0 |
| CCOCCO[C@@]1([N+](=O)[O-])CCCON[C@@H]1/C(Br)=C/c1cnco1 | 10 |
| CCOCCO[C@@]1([N+](=O)[O-])CCCON[C@H]1/C(Br)=C\c1cnco1 | 12 |
| CCOCCO[C@@]1([N+](=O)[O-])CCCON[C@@H]1/C(Br)=C\c1cnco1 | 38 |

C21H27N (±1.3 kJ/mol):

| isomer | ΔH relative to the lowest isomer listed (kJ/mol) |
| --- | --- |
| C[C@@H](c1cc2ccccc2cn1)[C@@H]1CC[C@H]2CCC[C@H]2CC1 | 0 |
| C[C@@H](c1cc2ccccc2cn1)C1CC[C@H]2CCC[C@@H]2CC1 | 1 |
| C[C@@H](c1cc2ccccc2cn1)C1CC[C@@H]2CCC[C@H]2CC1 | 3 |
| C[C@@H](c1cc2ccccc2cn1)[C@H]1CC[C@H]2CCC[C@H]2CC1 | 8 |

C11H12O2 (±1 kJ/mol):

| isomer | ΔH relative to the lowest isomer listed (kJ/mol) |
| --- | --- |
| CC(=O)c1cccc(/C=C/CO)c1 | 0 |
| CC(=O)c1cccc(/C=C\CO)c1 | 7 |

C4H10N2O3S2 (±2 kJ/mol):

| isomer | ΔH relative to the lowest isomer listed (kJ/mol) |
| --- | --- |
| CS(=O)(=O)CNC(=O)NCS | 0 |
| CSCS(=O)(=O)NCC(N)=O | 9 |
| CSCNS(=O)(=O)CC(N)=O | 12 |
| CC(=O)NCS(=O)(=O)NCS | 19 |